**Calculated conformers (gas phase, atoms numbered as in the SMILES, hydrogens last, ±0.1 kcal/mol)**

Nc1ccc([C@H]2NC(=O)[C@H]2CCl)cc1:

conformer: shape | energy above the lowest (kcal/mol)
1: H15-N1-C2-C3 -26°; C4-C5-C6-N7 -23°; C8-C10-C11-Cl12 179° | 0.00
2: H15-N1-C2-C3 157°; C4-C5-C6-N7 -23°; C8-C10-C11-Cl12 179° | 0.14
3: H15-N1-C2-C3 -157°; C4-C5-C6-N7 160°; C8-C10-C11-Cl12 -80° | 2.26
4: H15-N1-C2-C3 26°; C4-C5-C6-N7 -7°; C8-C10-C11-Cl12 37° | 2.94

Nc1ccc([C@H]2NC(=O)[C@@H]2CCl)cc1:

1: H15-N1-C2-C3 157°; C4-C5-C6-N7 157°; C8-C10-C11-Cl12 -169° | 0.00
2: H15-N1-C2-C3 157°; C4-C5-C6-N7 -39°; C8-C10-C11-Cl12 -52° | 0.40
3: H15-N1-C2-C3 -157°; C4-C5-C6-N7 -37°; C8-C10-C11-Cl12 79° | 2.59
4: H15-N1-C2-C3 -26°; C4-C5-C6-N7 146°; C8-C10-C11-Cl12 77° | 2.64

N#C[C@H]1CC[C@H]2SCN[C@]2([C@@H](CO)Cc2ccccc2)O1:

1: N9-C10-C11-C12 -54°; C10-C11-C12-O13 78°; C11-C12-O13-H34 -63°; C10-C11-C14-C15 168°; C11-C14-C15-C16 -81°; hydrogen bond O13-H···N9 2.08 Å | 0.00
2: N9-C10-C11-C12 -53°; C10-C11-C12-O13 78°; C11-C12-O13-H34 -64°; C10-C11-C14-C15 94°; C11-C14-C15-C16 52°; C2 on C3 axial; S7 on C6 equatorial; N9 on C10 equatorial; C11 on C10 axial; hydrogen bond O13-H···N9 2.06 Å | 0.04
3: N9-C10-C11-C12 -60°; C10-C11-C12-O13 77°; C11-C12-O13-H34 -167°; C10-C11-C14-C15 173°; C11-C14-C15-C16 100°; hydrogen bond N9-H···O13 2.02 Å | 1.46
4: N9-C10-C11-C12 -37°; C10-C11-C12-O13 -51°; C11-C12-O13-H34 66°; C10-C11-C14-C15 87°; C11-C14-C15-C16 -128°; C2 on C3 axial; S7 on C6 equatorial; N9 on C10 equatorial; C11 on C10 axial | 3.15

N#C[C@H]1CC[C@H]2SCN[C@@]2([C@H](CO)Cc2ccccc2)O1:

1: N9-C10-C11-C12 65°; C10-C11-C12-O13 -68°; C11-C12-O13-H34 172°; C10-C11-C14-C15 -167°; C11-C14-C15-C16 -102°; hydrogen bond N9-H···O13 2.10 Å | 0.00
2: N9-C10-C11-C12 171°; C10-C11-C12-O13 166°; C11-C12-O13-H34 -67°; C10-C11-C14-C15 -80°; C11-C14-C15-C16 -58°; C2 on C3 axial; S7 on C6 equatorial; N9 on C10 axial; C11 on C10 equatorial | 1.45
3: N9-C10-C11-C12 170°; C10-C11-C12-O13 146°; C11-C12-O13-H34 68°; C10-C11-C14-C15 177°; C11-C14-C15-C16 -102° | 1.48
4: N9-C10-C11-C12 53°; C10-C11-C12-O13 -76°; C11-C12-O13-H34 62°; C10-C11-C14-C15 -166°; C11-C14-C15-C16 -96°; hydrogen bond O13-H···N9 2.09 Å | 2.11
5: N9-C10-C11-C12 -177°; C10-C11-C12-O13 87°; C11-C12-O13-H34 72°; C10-C11-C14-C15 -167°; C11-C14-C15-C16 -114° | 2.77

N#C[C@H]1CC[C@@H]2SCN[C@]2([C@@H](CO)Cc2ccccc2)O1:

1: N9-C10-C11-C12 -164°; C10-C11-C12-O13 -58°; C11-C12-O13-H34 -177°; C10-C11-C14-C15 174°; C11-C14-C15-C16 110°; C2 on C3 equatorial; S7 on C6 equatorial; N9 on C10 axial; C11 on C10 equatorial | 0.00
2: N9-C10-C11-C12 -165°; C10-C11-C12-O13 -56°; C11-C12-O13-H34 172°; C10-C11-C14-C15 82°; C11-C14-C15-C16 54° | 0.94
3: N9-C10-C11-C12 -169°; C10-C11-C12-O13 -163°; C11-C12-O13-H34 -168°; C10-C11-C14-C15 92°; C11-C14-C15-C16 62°; C2 on C3 equatorial; S7 on C6 equatorial; N9 on C10 axial; C11 on C10 equatorial | 1.24
4: N9-C10-C11-C12 167°; C10-C11-C12-O13 -84°; C11-C12-O13-H34 -67°; C10-C11-C14-C15 55°; C11-C14-C15-C16 -107° | 1.44
5: N9-C10-C11-C12 176°; C10-C11-C12-O13 -75°; C11-C12-O13-H34 -83°; C10-C11-C14-C15 163°; C11-C14-C15-C16 -65° | 1.74

C[P@](CF)[C@H]1OC[C@H](C#N)O1:

1: C1-P2-C3-F4 -46°; C1-P2-C5-O6 176° | 0.00
2: C1-P2-C3-F4 -46°; C1-P2-C5-O6 169° | 0.93
3: C1-P2-C3-F4 -45°; C1-P2-C5-O6 40° | 1.26
4: C1-P2-C3-F4 -50°; C1-P2-C5-O6 30° | 2.22
5: C1-P2-C3-F4 75°; C1-P2-C5-O6 175° | 2.24